Conformers of COC(=O)C/C(=N/O)c1ccc(C#N)cc1 (calculated, gas phase, atoms numbered as in the SMILES, hydrogens last, machine-learned potential, ±0.1 kcal/mol):

conformer,shape,energy above the lowest (kcal/mol)
1,C1-O2-C3-O4 1°; O2-C3-C5-C6 -166°; C3-C5-C6-N7 -116°; C6-N7-O8-H22 178°; C5-C6-C9-C10 53°,0.00
2,C1-O2-C3-O4 -1°; O2-C3-C5-C6 164°; C3-C5-C6-N7 113°; C6-N7-O8-H22 -178°; C5-C6-C9-C10 120°,0.02
3,C1-O2-C3-O4 1°; O2-C3-C5-C6 47°; C3-C5-C6-N7 -130°; C6-N7-O8-H22 177°; C5-C6-C9-C10 -140°,0.19